Proton affinities of C=CCOCC=CC#N (computed, gas phase, 298.15 K, machine-learned potential, ±2 kJ/mol)

ion formed	atom	proton affinity (kJ/mol)
C=CCOCC=CC#[NH+]	N	822.0
C=CC[OH+]CC=CC#N	O	812.4